Distorted molecules, calculated positions (Å), displacements from the relaxed shape (Å), forces (kJ/mol/Å, ±0.9) and work on the way back, half of force times distance (kJ/mol). Atoms in the order of the SMILES, hydrogens last

**CO/C(CB(O)O)=N/CCCO**

atom x y z dx dy dz Fx Fy Fz work
C1 -0.550 0.523 -2.960 -0.015 -0.018 -0.026 -280.6 -139.6 354.4 1.2
O2 0.033 1.309 -1.997 -0.030 -0.124 -0.001 246.5 373.8 38.5 26.9
C3 0.293 0.935 -0.719 0.067 -0.012 0.028 -31.1 207.5 -230.2 5.5
C4 0.747 1.948 0.216 -0.065 -0.029 0.057 351.0 241.4 -66.5 16.8
B5 -0.351 2.824 0.924 -0.044 0.062 -0.038 -406.9 -650.7 -307.8 5.4
O6 -1.735 2.537 1.005 -0.115 0.141 0.032 60.2 -455.0 -336.0 40.9
O7 0.057 3.756 1.585 -0.015 -0.090 -0.104 93.5 924.7 635.7 75.4
N8 -0.060 -0.184 -0.440 0.122 0.035 0.012 -109.0 -490.8 67.9 14.8
C9 0.060 -0.691 0.862 0.025 0.012 -0.044 286.1 -367.9 72.0 0.2
C10 -0.324 -2.268 0.958 0.075 -0.112 -0.044 -288.8 491.8 294.4 44.8
C11 0.516 -3.020 0.105 0.056 0.049 -0.040 -105.7 -485.9 8.3 15.0
O12 1.823 -3.086 0.564 -0.002 -0.024 0.018 87.0 186.3 -719.0 8.8
H13 -0.601 1.008 -3.859 -0.029 -0.079 0.010 -21.5 162.9 -180.4 7.0
H14 -1.572 0.339 -2.468 -0.037 0.082 0.144 89.4 -44.7 -156.3 14.7
H15 -0.033 -0.372 -3.103 -0.098 -0.011 -0.067 66.7 -163.2 -1.7 2.3
H16 1.558 1.569 0.948 0.077 0.061 0.066 -161.8 21.9 -89.4 8.5
H17 1.402 2.770 -0.347 -0.001 0.083 0.071 -135.8 -155.5 76.3 3.7
H18 -1.856 1.560 0.396 -0.059 -0.060 -0.040 24.5 422.2 261.8 18.6
H19 -0.644 4.362 2.106 0.026 0.115 -0.039 227.8 -231.1 -189.5 6.6
H20 -0.471 -0.138 1.522 0.059 -0.031 -0.108 -198.9 154.1 212.5 19.7
H21 1.127 -0.693 1.331 0.035 -0.061 0.153 -124.3 31.4 -116.2 12.0
H22 -0.411 -2.481 2.115 -0.063 0.001 0.070 100.2 -18.8 -207.0 10.4
H23 -1.390 -2.376 0.704 0.049 -0.131 0.022 30.9 8.7 -44.2 0.3
H24 -0.100 -4.037 0.095 -0.161 0.050 -0.062 177.8 70.9 16.5 13.1
H25 0.461 -2.855 -0.934 0.007 -0.141 -0.051 32.5 125.9 -100.6 6.2
H26 1.787 -3.341 1.380 -0.095 0.131 -0.031 -9.7 -220.5 706.3 24.9

Sum of the work: 404.0 kJ/mol. Energy above the relaxed shape: 407.5 kJ/mol

**C=CCN[C@H](C(=O)O)C(F)(F)F**

atom x y z dx dy dz Fx Fy Fz work
C1 -1.355 -1.500 2.034 0.000 0.000 0.000 3.7 2.6 -1.3 0.0
C2 -0.696 -0.343 2.080 0.000 0.000 0.000 -5.3 -0.1 -0.6 0.0
C3 0.671 -0.144 1.506 0.000 0.000 0.000 -2.4 -9.2 -9.1 0.0
N4 0.652 0.907 0.485 0.000 0.000 0.000 12.6 27.7 -31.1 0.0
C5 -0.003 0.493 -0.726 0.000 0.000 0.000 159.7 -255.6 56.7 0.0
C6 0.825 -0.509 -1.533 0.000 0.000 0.000 51.5 -188.2 75.2 0.0
O7 2.025 -0.556 -1.504 0.000 0.000 0.000 12.2 15.3 -19.5 0.0
O8 0.061 -1.345 -2.249 0.000 0.000 0.000 -2.7 8.6 -8.0 0.0
C9 -0.034 1.486 -1.752 0.266 -0.237 -0.180 -668.1 714.7 338.4 204.0
F10 0.808 2.438 -1.791 0.000 0.000 0.000 244.7 -69.8 -127.7 0.0
F11 -1.185 2.513 -0.976 0.000 0.000 0.000 92.9 -135.0 -20.3 0.0
F12 -0.798 1.382 -2.766 0.000 0.000 0.000 112.8 -155.4 -203.1 0.0
H13 -0.919 -2.375 1.570 0.000 0.000 0.000 0.8 -1.1 0.1 0.0
H14 -2.339 -1.604 2.465 0.000 0.000 0.000 -1.3 -0.4 0.3 0.0
H15 -1.150 0.528 2.536 0.000 0.000 0.000 -0.4 1.1 -1.7 0.0
H16 1.352 0.193 2.288 0.000 0.000 0.000 -1.2 3.3 -4.5 0.0
H17 1.057 -1.098 1.125 0.000 0.000 0.000 0.9 -3.3 0.8 0.0
H18 1.602 1.179 0.261 0.000 0.000 0.000 1.0 2.6 8.4 0.0
H19 -0.965 0.039 -0.492 0.000 0.000 0.000 -12.6 46.0 -46.7 0.0
H20 0.660 -1.921 -2.741 0.000 0.000 0.000 1.4 -3.9 -6.4 0.0

Sum of the work: 204.0 kJ/mol. Energy above the relaxed shape: 260.8 kJ/mol

**O=C/C=C\OS(=O)(=O)O**

atom x y z dx dy dz Fx Fy Fz work
O1 1.280 -0.910 -1.260 0.000 0.000 0.000 2.3 6.1 -2.3 0.0
C2 1.253 0.282 -1.512 0.000 0.000 0.000 2.1 -5.2 0.4 0.0
C3 0.325 1.255 -0.917 0.000 0.000 0.000 -2.7 7.1 -7.1 0.0
C4 -0.192 1.155 0.310 0.000 0.000 0.000 7.9 -16.4 13.6 0.0
O5 0.204 0.159 1.169 0.000 0.000 0.000 22.9 12.2 -11.2 0.0
S6 -0.844 -1.031 1.458 0.000 0.000 0.000 1816.2 -798.0 -326.8 0.0
O7 -0.187 -1.837 2.407 0.000 0.000 0.000 26.7 -9.9 -8.1 0.0
O8 -1.967 -0.542 1.668 0.153 -0.067 -0.028 -1902.1 823.0 367.3 178.2
O9 -0.879 -1.696 0.060 0.000 0.000 0.000 37.8 -10.4 -26.9 0.0
H10 1.954 0.684 -2.254 0.000 0.000 0.000 -0.6 0.7 0.4 0.0
H11 0.087 2.134 -1.499 0.000 0.000 0.000 0.9 -1.8 -0.3 0.0
H12 -0.884 1.872 0.729 0.000 0.000 0.000 0.3 3.3 -2.1 0.0
H13 0.001 -1.592 -0.387 0.000 0.000 0.000 -11.6 -10.8 3.3 0.0

Sum of the work: 178.2 kJ/mol. Energy above the relaxed shape: 147.7 kJ/mol

**COc1cc(C2CCC2)n[nH]1**

atom x y z dx dy dz Fx Fy Fz work
C1 -0.004 3.475 1.507 -0.070 -0.059 0.089 556.5 344.0 -306.0 43.2
O2 1.035 2.632 1.993 0.069 0.023 -0.017 -137.2 -58.5 40.5 5.8
C3 0.911 1.403 1.493 0.007 0.023 0.019 28.2 -261.2 -151.9 4.3
C4 0.165 0.771 0.445 0.012 -0.041 -0.026 93.9 69.6 151.2 2.8
C5 0.638 -0.627 0.413 0.034 -0.092 -0.017 -102.1 410.4 104.5 21.5
C6 0.129 -1.658 -0.468 -0.011 -0.040 0.001 -12.7 128.4 -120.3 2.6
C7 0.187 -1.334 -2.050 0.060 0.047 -0.049 -612.2 -52.5 460.0 30.9
C8 -1.156 -2.239 -2.082 0.015 -0.026 -0.009 -97.3 311.6 -24.3 4.7
C9 -1.395 -1.904 -0.552 -0.021 0.021 0.018 224.5 -207.6 -159.8 6.0
N10 1.536 -0.762 1.344 -0.013 0.004 0.012 171.9 -94.8 86.1 0.8
N11 1.767 0.441 1.960 0.050 0.016 -0.002 -311.3 -37.4 -293.3 7.8
H12 -0.989 3.237 1.551 -0.025 0.038 0.008 -254.5 -128.3 72.1 -1.0
H13 0.332 3.638 0.375 0.048 -0.017 0.019 -127.8 -31.4 182.2 1.1
H14 0.287 4.461 1.940 0.073 -0.015 0.005 -92.1 -71.3 -1.5 2.8
H15 -0.601 1.299 -0.099 -0.004 0.017 0.038 2.0 -32.0 -20.6 0.7
H16 0.663 -2.533 -0.230 -0.033 -0.008 0.002 48.3 -134.4 -4.1 0.3
H17 0.967 -1.639 -2.528 -0.026 0.074 0.042 452.3 -167.1 -291.4 18.2
H18 -0.105 -0.328 -2.225 -0.039 0.003 -0.004 11.0 86.3 -13.4 0.1
H19 -0.920 -3.238 -2.309 0.033 0.028 -0.064 4.6 -123.6 -4.4 1.5
H20 -1.997 -1.836 -2.739 -0.051 0.056 0.025 115.9 -75.7 51.9 4.4
H21 -1.962 -1.049 -0.403 -0.004 -0.033 0.017 -93.6 158.7 12.6 2.3
H22 -1.739 -2.707 0.064 0.033 0.007 0.000 -35.6 -40.9 37.6 0.7
H23 2.401 0.510 2.670 0.015 -0.011 -0.032 167.1 7.8 191.8 1.9

Sum of the work: 163.2 kJ/mol. Energy above the relaxed shape: 160.8 kJ/mol